Enthalpies of isomers, calculated (isolated molecules, 298.15 K)

C8H15NO (±0.009 eV)

| isomer | enthalpy above the lowest of these (eV) |
| --- | --- |
| CC(=O)C/N=C\C(C)(C)C | 0.316 |
| CC(=O)C/N=C/C(C)(C)C | 0.000 |

C13H18BrN5O2SSi (±0.014 eV)

| isomer | enthalpy above the lowest of these (eV) |
| --- | --- |
| C[Si](C)(C)N[C@@](O)(Br)c1nc(/C=C(\C(N)=O)c2cc[nH]c2)ns1 | 0.067 |
| C[Si](C)(C)N[C@@](O)(Br)c1nc(/C=C(/C(N)=O)c2cc[nH]c2)ns1 | 0.000 |

C15H20BrN3OS (±0.04 eV)

| isomer | enthalpy above the lowest of these (eV) |
| --- | --- |
| CN(C(=O)[C@@H]1C[C@H]2SCC[C@H]2CN1)c1ccc(Br)c(N)c1 | 0.337 |
| O=C(Nc1cccc(Br)c1)N[C@@H]1C[C@@H]2CSC[C@H]2CCN1 | 0.000 |

C17H11N3O3 (±0.04 eV)

| isomer | enthalpy above the lowest of these (eV) |
| --- | --- |
| c1ccc(Oc2ccc(Oc3conn3)c3cnccc23)cc1 | 1.910 |
| O=C(Nc1cc2ccncc2c2ccccc12)Oc1cnoc1 | 0.000 |